## Bond dissociation enthalpy by substituent, computed (isolated molecules, 298.15 K, ±0.5 kcal/mol)

substituent: molecule | product | bond dissociation enthalpy (kcal/mol)
- methoxy: COCCCCOC | COC[CH]CCOC + [H] | 100.2
- methylsulfonyl: COCCCCS(C)(=O)=O | COCC[CH]CS(C)(=O)=O + [H] | 96.7
- acetamido: COCCCCNC(C)=O | COCC[CH]CNC(C)=O + [H] | 98.9
- nitro: COCCCC[N+](=O)[O-] | COCC[CH]C[N+](=O)[O-] + [H] | 99.8
- acetyl: COCCCCC(C)=O | COCC[CH]CC(C)=O + [H] | 99.1

- H: Sc1ncccn1 | Sc1n[c]ccn1 + [H] | 106.9
- 4-cyanophenyl: N#Cc1ccc(-c2ccnc(S)n2)cc1 | N#Cc1ccc(-c2c[c]nc(S)n2)cc1 + [H] | 107.4
- hydroxymethyl: OCc1ccnc(S)n1 | OCc1c[c]nc(S)n1 + [H] | 107.8
- acetamido: CC(=O)Nc1ccnc(S)n1 | CC(=O)Nc1c[c]nc(S)n1 + [H] | 108.0
- hydroxy: Oc1ccnc(S)n1 | Oc1c[c]nc(S)n1 + [H] | 108.2

- mercapto: Sc1ccc2cc(S)oc2c1 | Sc1[c]cc2cc(S)oc2c1 + [H] | 113.4
- phenyl: Sc1cc2ccc(-c3ccccc3)cc2o1 | Sc1cc2c[c]c(-c3ccccc3)cc2o1 + [H] | 113.0
- formyl: O=Cc1ccc2cc(S)oc2c1 | O=Cc1[c]cc2cc(S)oc2c1 + [H] | 114.0
- carbamoyl: NC(=O)c1ccc2cc(S)oc2c1 | NC(=O)c1[c]cc2cc(S)oc2c1 + [H] | 111.4
- dimethylamino: CN(C)c1ccc2cc(S)oc2c1 | CN(C)c1[c]cc2cc(S)oc2c1 + [H] | 111.6